# Bonds broken and formed (computed, isolated molecules, 298.15 K, bond dissociation enthalpies in kcal/mol, ±0.5 kcal/mol)

COc1ccncn1 + F → CF + Oc1ccncn1
Broken: C-O in COc1ccncn1 80.9, F-H in F 136.3
Formed: C-F in CF 110.3, O-H in Oc1ccncn1 104.0
ΔH = 217.2 - 214.3 = 2.9 kcal/mol

CP(C)c1ncccn1 + Cl → CP(CCl)c1ncccn1 + [H][H]
Broken: C-H in CP(C)c1ncccn1 97.8, Cl-H in Cl 103.0
Formed: C-Cl in CP(CCl)c1ncccn1 79.9, H-H in [H][H] 104.1
ΔH = 200.8 - 184.0 = 16.8 kcal/mol

CSc1nccc(F)n1 + CCl → CSC + Fc1ccnc(Cl)n1
Broken: S-C in CSc1nccc(F)n1 87.5, C-Cl in CCl 83.6
Formed: S-C in CSC 72.8, C-Cl in Fc1ccnc(Cl)n1 93.4
ΔH = 171.1 - 166.2 = 4.9 kcal/mol

Cc1nccc(Br)n1 + ClCl → Clc1nccc(Br)n1 + CCl
Broken: C-C in Cc1nccc(Br)n1 103.7, Cl-Cl in ClCl 57.8
Formed: C-Cl in Clc1nccc(Br)n1 93.3, C-Cl in CCl 83.6
ΔH = 161.5 - 176.9 = -15.4 kcal/mol